Reaction enthalpies from bond strengths, computed (isolated molecules, 298.15 K, bond dissociation enthalpies in kJ/mol, from a machine-learned potential, ±2 kJ/mol)

C=CC1CCCCC1C1CC1 + N -> NC1CC1 + C=CC1CCCCC1: ΔH 43 kJ/mol
  broken: C-C in C=CC1CCCCC1C1CC1 410, N-H in N 449
  formed: C-N in NC1CC1 400, C-H in C=CC1CCCCC1 416